# Computed conformers (isolated molecules, atoms numbered as in the SMILES, hydrogens last, from a machine-learned potential, ±0.4 kJ/mol)

## NC(=O)/C=C/[C@@H](O)OC(F)(F)F

conformer  shape                                                                                           energy above the lowest (kJ/mol)
1          H13-N1-C2-O3 5°; N1-C2-C4-C5 177°; C4-C5-C6-O7 8°; C5-C6-O7-H18 -172°; C5-C6-O8-C9 150°         0.00
2          H13-N1-C2-O3 -172°; N1-C2-C4-C5 -177°; C4-C5-C6-O7 -130°; C5-C6-O7-H18 -169°; C5-C6-O8-C9 151°  1.66
3          H13-N1-C2-O3 -3°; N1-C2-C4-C5 180°; C4-C5-C6-O7 15°; C5-C6-O7-H18 56°; C5-C6-O8-C9 147°         3.57
4          H13-N1-C2-O3 -1°; N1-C2-C4-C5 179°; C4-C5-C6-O7 123°; C5-C6-O7-H18 -175°; C5-C6-O8-C9 150°      5.23

## CCc1ccnc(C(F)(F)F)c1CCCc1nn[nH]n1

conformer  shape                                                                                                  energy above the lowest (kJ/mol)
1          C1-C2-C3-C4 92°; N6-C7-C8-F9 127°; C7-C12-C13-C14 96°; C12-C13-C14-C15 162°; C13-C14-C15-C16 -71°      0.00
2          C1-C2-C3-C4 -4°; N6-C7-C8-F9 127°; C7-C12-C13-C14 95°; C12-C13-C14-C15 160°; C13-C14-C15-C16 -69°      3.24
3          C1-C2-C3-C4 89°; N6-C7-C8-F9 -115°; C7-C12-C13-C14 94°; C12-C13-C14-C15 178°; C13-C14-C15-C16 61°      3.29
4          C1-C2-C3-C4 -88°; N6-C7-C8-F9 -127°; C7-C12-C13-C14 -96°; C12-C13-C14-C15 -178°; C13-C14-C15-C16 175°  3.70
5          C1-C2-C3-C4 89°; N6-C7-C8-F9 127°; C7-C12-C13-C14 96°; C12-C13-C14-C15 179°; C13-C14-C15-C16 -176°     3.78

## CS[C@@H]1CCN(C2CC2)C1

conformer  shape                                energy above the lowest (kJ/mol)
1          C1-S2-C3-C4 -73°; C5-N6-C7-C8 86°    0.00
2          C1-S2-C3-C4 -177°; C5-N6-C7-C8 156°  0.69
3          C1-S2-C3-C4 64°; C5-N6-C7-C8 -155°   1.05
4          C1-S2-C3-C4 55°; C5-N6-C7-C8 86°     2.88